# Calculated conformers (isolated molecules, atoms numbered as in the SMILES, hydrogens last, machine-learned potential, ±0.004 eV)

## CC(=O)Oc1cc(S)cc(S)c1

{"conformer": "1", "shape": "C1-C2-O4-C5 -179°; C2-O4-C5-C6 66°; C6-C7-S8-H17 -7°; C9-C10-S11-H19 0°", "delta_e_ev": 0.000}
{"conformer": "2", "shape": "C1-C2-O4-C5 179°; C2-O4-C5-C6 -126°; C6-C7-S8-H17 4°; C9-C10-S11-H19 169°", "delta_e_ev": 0.001}
{"conformer": "3", "shape": "C1-C2-O4-C5 -179°; C2-O4-C5-C6 -103°; C6-C7-S8-H17 -177°; C9-C10-S11-H19 176°", "delta_e_ev": 0.005}
{"conformer": "4", "shape": "C1-C2-O4-C5 -178°; C2-O4-C5-C6 63°; C6-C7-S8-H17 179°; C9-C10-S11-H19 0°", "delta_e_ev": 0.006}

## CC(=O)Oc1cc([N+](=O)[O-])cc(C(C)(C)C)c1

{"conformer": "1", "shape": "C1-C2-O4-C5 -180°; C2-O4-C5-C6 123°; C6-C7-N8-O9 -179°; C11-C12-C13-C14 1°", "delta_e_ev": 0.000}
{"conformer": "2", "shape": "C1-C2-O4-C5 -179°; C2-O4-C5-C6 61°; C6-C7-N8-O9 1°; C11-C12-C13-C14 122°", "delta_e_ev": 0.014}
{"conformer": "3", "shape": "C1-C2-O4-C5 0°; C2-O4-C5-C6 -85°; C6-C7-N8-O9 1°; C11-C12-C13-C14 -1°", "delta_e_ev": 0.203}
{"conformer": "4", "shape": "C1-C2-O4-C5 -3°; C2-O4-C5-C6 94°; C6-C7-N8-O9 -3°; C11-C12-C13-C14 180°", "delta_e_ev": 0.205}

## CC(=O)c1cc(C#N)cc(C2CC2)c1

{"conformer": "1", "shape": "C1-C2-C4-C5 1°; C9-C10-C11-C12 145°", "delta_e_ev": 0.000}
{"conformer": "2", "shape": "C1-C2-C4-C5 0°; C9-C10-C11-C12 35°", "delta_e_ev": 0.008}
{"conformer": "3", "shape": "C1-C2-C4-C5 180°; C9-C10-C11-C12 35°", "delta_e_ev": 0.030}
{"conformer": "4", "shape": "C1-C2-C4-C5 -180°; C9-C10-C11-C12 145°", "delta_e_ev": 0.031}
{"conformer": "5", "shape": "C1-C2-C4-C5 0°; C9-C10-C11-C12 56°", "delta_e_ev": 0.059}

## CC(=O)c1cc(C#N)cc([N+](=O)[O-])c1

{"conformer": "1", "shape": "C1-C2-C4-C5 180°; C9-C10-N11-O12 180°", "delta_e_ev": 0.000}
{"conformer": "2", "shape": "C1-C2-C4-C5 0°; C9-C10-N11-O12 -180°", "delta_e_ev": 0.016}

## CC(=O)c1cc(C(C)=O)cc(C2CC2)c1

{"conformer": "1", "shape": "C1-C2-C4-C5 -180°; C5-C6-C7-C8 -1°; C10-C11-C12-C13 35°", "delta_e_ev": 0.000}
{"conformer": "2", "shape": "C1-C2-C4-C5 -180°; C5-C6-C7-C8 0°; C10-C11-C12-C13 -144°", "delta_e_ev": 0.009}
{"conformer": "3", "shape": "C1-C2-C4-C5 0°; C5-C6-C7-C8 180°; C10-C11-C12-C13 126°", "delta_e_ev": 0.052}
{"conformer": "4", "shape": "C1-C2-C4-C5 0°; C5-C6-C7-C8 -1°; C10-C11-C12-C13 126°", "delta_e_ev": 0.074}
{"conformer": "5", "shape": "C1-C2-C4-C5 180°; C5-C6-C7-C8 179°; C10-C11-C12-C13 126°", "delta_e_ev": 0.111}

## CC(=O)c1cc(C=O)cc(CN)c1

{"conformer": "1", "shape": "C1-C2-C4-C5 1°; C5-C6-C7-O8 0°; C9-C10-C11-N12 41°; C10-C11-N12-H22 -172°", "delta_e_ev": 0.000}
{"conformer": "2", "shape": "C1-C2-C4-C5 179°; C5-C6-C7-O8 179°; C9-C10-C11-N12 139°; C10-C11-N12-H22 -69°", "delta_e_ev": 0.003}
{"conformer": "3", "shape": "C1-C2-C4-C5 2°; C5-C6-C7-O8 1°; C9-C10-C11-N12 92°; C10-C11-N12-H22 -58°", "delta_e_ev": 0.037}
{"conformer": "4", "shape": "C1-C2-C4-C5 1°; C5-C6-C7-O8 179°; C9-C10-C11-N12 36°; C10-C11-N12-H22 70°", "delta_e_ev": 0.042}
{"conformer": "5", "shape": "C1-C2-C4-C5 179°; C5-C6-C7-O8 179°; C9-C10-C11-N12 87°; C10-C11-N12-H22 58°", "delta_e_ev": 0.047}